Bonds broken and formed (calculated, gas phase, 298.15 K, bond dissociation enthalpies in kcal/mol, ±0.5 kcal/mol)

CCOC1CCCCO1 + S -> SC1CCCCO1 + CCO
Broken: C-O in CCOC1CCCCO1 91.1, S-H in S 90.9
Formed: C-S in SC1CCCCO1 72.7, O-H in CCO 104.8
ΔH = 182.0 - 177.5 = 4.5 kcal/mol

C#CCCC(C)C(=O)O + Cl -> C#CCCCl + CCC(=O)O
Broken: C-C in C#CCCC(C)C(=O)O 83.4, Cl-H in Cl 103.0
Formed: C-Cl in C#CCCCl 85.2, C-H in CCC(=O)O 93.6
ΔH = 186.4 - 178.8 = 7.6 kcal/mol